## Bond strengths (calculated, isolated molecules, 298.15 K, from a machine-learned potential, ±0.02 eV)

### COc1ccnc([N+](=O)[O-])c1

bond: radicals formed; bond dissociation enthalpy (eV)
- C-N: COc1c[c]ncc1 + O=[N+][O-]; 2.890
- C-O: [CH3] + [O]c1ccnc([N+](=O)[O-])c1; 3.267
- C-H: [CH2]Oc1ccnc([N+](=O)[O-])c1 + [H]; 4.307
- C-O: C[O] + O=[N+]([O-])c1c[c]ccn1; 4.547
- C-H: COc1c[c]nc([N+](=O)[O-])c1 + [H]; 4.732
- C-H: COc1[c]cnc([N+](=O)[O-])c1 + [H]; 4.979
- C-H: COc1[c]c([N+](=O)[O-])ncc1 + [H]; 4.991

### COc1ccncc1

- C-O: [CH3] + [O]c1ccncc1; 3.113
- C-H: [CH2]Oc1ccncc1 + [H]; 4.268
- C-O: C[O] + [c]1ccncc1; 4.462
- C-H: COc1c[c]ncc1 + [H]; 4.638
- C-H: COc1[c]cncc1 + [H]; 4.907

### CS(=O)(=O)c1cc(C(F)(F)F)ccn1

- C-S: [CH3] + O=[S](=O)c1cc(C(F)(F)F)ccn1; 3.189
- C-S: C[S](=O)=O + FC(F)(F)c1c[c]ncc1; 3.281
- C-H: [CH2]S(=O)(=O)c1cc(C(F)(F)F)ccn1 + [H]; 4.546
- C-C: CS(=O)(=O)c1c[c]ccn1 + F[C](F)F; 4.654
- C-H: CS(=O)(=O)c1cc(C(F)(F)F)c[c]n1 + [H]; 4.737
- C-H: CS(=O)(=O)c1cc(C(F)(F)F)[c]cn1 + [H]; 5.006
- C-F: CS(=O)(=O)c1cc([C](F)F)ccn1 + [F]; 5.069
- C-H: CS(=O)(=O)c1[c]c(C(F)(F)F)ccn1 + [H]; 5.090

### CS(=O)(=O)c1cc(C2CC2)ccn1

- C-S: [CH3] + O=[S](=O)c1cc(C2CC2)ccn1; 3.168
- C-S: C[S](=O)=O + [c]1cc(C2CC2)ccn1; 3.359
- C-H: CS(=O)(=O)c1cc([C]2CC2)ccn1 + [H]; 4.292
- C-H: [CH2]S(=O)(=O)c1cc(C2CC2)ccn1 + [H]; 4.541
- C-H: CS(=O)(=O)c1cc(C2CC2)c[c]n1 + [H]; 4.705
- C-H: CS(=O)(=O)c1cc(C2[CH]C2)ccn1 + [H]; 4.713
- C-H: CS(=O)(=O)c1cc(C2CC2)[c]cn1 + [H]; 4.944
- C-C: CS(=O)(=O)c1c[c]ccn1 + [CH]1CC1; 4.966
- C-H: CS(=O)(=O)c1[c]c(C2CC2)ccn1 + [H]; 4.992

### CS(=O)(=O)c1cc(C=O)ccn1

- C-S: [CH3] + O=Cc1ccnc([S](=O)=O)c1; 3.185
- C-S: C[S](=O)=O + O=Cc1c[c]ncc1; 3.296
- C-H: CS(=O)(=O)c1cc([C]=O)ccn1 + [H]; 3.997
- C-C: CS(=O)(=O)c1c[c]ccn1 + [CH]=O; 4.172
- C-H: [CH2]S(=O)(=O)c1cc(C=O)ccn1 + [H]; 4.545
- C-H: CS(=O)(=O)c1cc(C=O)c[c]n1 + [H]; 4.757
- C-H: CS(=O)(=O)c1cc(C=O)[c]cn1 + [H]; 4.998
- C-H: CS(=O)(=O)c1[c]c(C=O)ccn1 + [H]; 5.048

### CS(=O)(=O)c1cc(CO)ccn1

- C-S: [CH3] + O=[S](=O)c1cc(CO)ccn1; 3.171
- C-S: C[S](=O)=O + OCc1c[c]ncc1; 3.341
- C-H: CS(=O)(=O)c1cc([CH]O)ccn1 + [H]; 3.555
- C-O: [CH2]c1ccnc(S(C)(=O)=O)c1 + [OH]; 3.561
- C-C: CS(=O)(=O)c1c[c]ccn1 + [CH2]O; 4.324
- O-H: CS(=O)(=O)c1cc(C[O])ccn1 + [H]; 4.570
- C-H: [CH2]S(=O)(=O)c1cc(CO)ccn1 + [H]; 4.572
- C-H: CS(=O)(=O)c1cc(CO)c[c]n1 + [H]; 4.708
- C-H: CS(=O)(=O)c1cc(CO)[c]cn1 + [H]; 4.954
- C-H: CS(=O)(=O)c1[c]c(CO)ccn1 + [H]; 5.012